**Calculated reaction enthalpies from bond strengths (gas phase, 298.15 K, bond dissociation enthalpies in kJ/mol, ±2 kJ/mol)**

N#Cc1cn[nH]c1 + ClCl (chlorine) → Cl (hydrogen chloride) + N#Cc1c[nH]nc1Cl: ΔH -108.0 kJ/mol
  broken: H-C in N#Cc1cn[nH]c1 498.3, Cl-Cl in ClCl (chlorine) 242.0
  formed: H-Cl in Cl (hydrogen chloride) 431.1, C-Cl in N#Cc1c[nH]nc1Cl 417.2

N#Cc1cn[nH]n1 + C (methane) → Cc1n[nH]nc1C#N + [H][H] (hydrogen): ΔH 29.9 kJ/mol
  broken: C-H in N#Cc1cn[nH]n1 508.4, C-H in C (methane) 438.0
  formed: C-C in Cc1n[nH]nc1C#N 481.1, H-H in [H][H] (hydrogen) 435.4